Bonds broken and formed (computed, gas phase, 298.15 K, bond dissociation enthalpies in kcal/mol, ±0.5 kcal/mol)

Nc1cn[nH]c1C=NO + F (hydrogen fluoride) → ON=CF + Nc1cn[nH]c1
Broken: C-C in Nc1cn[nH]c1C=NO 122.9, F-H in F (hydrogen fluoride) 136.3
Formed: C-F in ON=CF 119.5, C-H in Nc1cn[nH]c1 120.0
ΔH = 259.2 - 239.5 = 19.7 kcal/mol